Bond lengths and angles of C=Cc1cncnc1NC, calculated (gas phase, atoms numbered as in the SMILES, hydrogens last):

bond	length (Å)
C1=C2	1.340
C2-C3	1.463
C3:C4	1.385
C4:N5	1.339
N5:C6	1.327
C6:N7	1.332
N7:C8	1.336
C8-N9	1.357
N9-C10	1.451
C8:C3	1.420
C1-H11	1.080
C1-H12	1.080
C2-H13	1.085
C4-H14	1.084
C6-H15	1.082
N9-H16	1.004
C10-H17	1.086
C10-H18	1.086
C10-H19	1.090

angle	value (degrees)
C1-C2-C3	128.3
C2-C3-C4	118.9
C2-C3-C8	126.1
C4-C3-C8	115.0
C3-C4-N5	124.7
C4-N5-C6	114.4
N5-C6-N7	127.6
C6-N7-C8	117.0
N7-C8-N9	116.8
N7-C8-C3	121.2
N9-C8-C3	122.0
C8-N9-C10	120.6